Bond strengths, calculated (gas phase, 298.15 K, ±0.02 eV)

CC(=O)Nc1csc(C#N)n1:

{"bond": "C-C", "radicals_formed": "[CH3] + N#Cc1nc(N[C]=O)cs1", "bond_dissociation_enthalpy_ev": 3.920}
{"bond": "C-N", "radicals_formed": "C[C]=O + N#Cc1nc([NH])cs1", "bond_dissociation_enthalpy_ev": 3.723}
{"bond": "C-N", "radicals_formed": "CC([NH])=O + N#Cc1n[c]cs1", "bond_dissociation_enthalpy_ev": 5.044}
{"bond": "C-C", "radicals_formed": "CC(=O)Nc1cs[c]n1 + [C]#N", "bond_dissociation_enthalpy_ev": 5.588}
{"bond": "C-H", "radicals_formed": "[CH2]C(=O)Nc1csc(C#N)n1 + [H]", "bond_dissociation_enthalpy_ev": 4.248}
{"bond": "N-H", "radicals_formed": "CC(=O)[N]c1csc(C#N)n1 + [H]", "bond_dissociation_enthalpy_ev": 4.394}
{"bond": "C-H", "radicals_formed": "CC(=O)Nc1[c]sc(C#N)n1 + [H]", "bond_dissociation_enthalpy_ev": 5.184}

CC(C)CN=CCCl:

{"bond": "C-C", "radicals_formed": "[CH3] + C[CH]CN=CCCl", "bond_dissociation_enthalpy_ev": 3.901}
{"bond": "C-C", "radicals_formed": "C[CH]C + [CH2]N=CCCl", "bond_dissociation_enthalpy_ev": 3.339}
{"bond": "C-N", "radicals_formed": "[CH2]C(C)C + [N]=CCCl", "bond_dissociation_enthalpy_ev": 3.378}
{"bond": "C-C", "radicals_formed": "[CH]=NCC(C)C + [CH2]Cl", "bond_dissociation_enthalpy_ev": 3.802}
{"bond": "C-Cl", "radicals_formed": "[CH2]C=NCC(C)C + [Cl]", "bond_dissociation_enthalpy_ev": 3.132}
{"bond": "C-H", "radicals_formed": "[CH2]C(C)CN=CCCl + [H]", "bond_dissociation_enthalpy_ev": 4.448}
{"bond": "C-H", "radicals_formed": "C[C](C)CN=CCCl + [H]", "bond_dissociation_enthalpy_ev": 4.245}
{"bond": "C-H", "radicals_formed": "CC(C)[CH]N=CCCl + [H]", "bond_dissociation_enthalpy_ev": 3.737}
{"bond": "C-H", "radicals_formed": "CC(C)CN=[C]CCl + [H]", "bond_dissociation_enthalpy_ev": 4.293}
{"bond": "C-H", "radicals_formed": "CC(C)CN=C[CH]Cl + [H]", "bond_dissociation_enthalpy_ev": 3.775}

C#CC1CCCC1C=O:

{"bond": "C-C", "radicals_formed": "[C]#C + O=CC1[CH]CCC1", "bond_dissociation_enthalpy_ev": 5.278}
{"bond": "C-C", "radicals_formed": "C#CC1[CH]CCC1 + [CH]=O", "bond_dissociation_enthalpy_ev": 3.536}
{"bond": "C-H", "radicals_formed": "[C]#CC1CCCC1C=O + [H]", "bond_dissociation_enthalpy_ev": 5.765}
{"bond": "C-H", "radicals_formed": "C#C[C]1CCCC1C=O + [H]", "bond_dissociation_enthalpy_ev": 3.660}
{"bond": "C-H", "radicals_formed": "C#CC1[CH]CCC1C=O + [H]", "bond_dissociation_enthalpy_ev": 4.256}
{"bond": "C-H", "radicals_formed": "C#CC1C[CH]CC1C=O + [H]", "bond_dissociation_enthalpy_ev": 4.197}
{"bond": "C-H", "radicals_formed": "C#CC1CC[CH]C1C=O + [H]", "bond_dissociation_enthalpy_ev": 4.181}
{"bond": "C-H", "radicals_formed": "C#CC1CCC[C]1C=O + [H]", "bond_dissociation_enthalpy_ev": 3.771}
{"bond": "C-H", "radicals_formed": "C#CC1CCCC1[C]=O + [H]", "bond_dissociation_enthalpy_ev": 3.885}

NC(=O)c1ccc(C(N)=O)nn1:

{"bond": "C-N", "radicals_formed": "[NH2] + NC(=O)c1ccc([C]=O)nn1", "bond_dissociation_enthalpy_ev": 4.608}
{"bond": "C-C", "radicals_formed": "N[C]=O + NC(=O)c1cc[c]nn1", "bond_dissociation_enthalpy_ev": 4.394}
{"bond": "N-H", "radicals_formed": "[NH]C(=O)c1ccc(C(N)=O)nn1 + [H]", "bond_dissociation_enthalpy_ev": 5.082}
{"bond": "C-H", "radicals_formed": "NC(=O)c1[c]cc(C(N)=O)nn1 + [H]", "bond_dissociation_enthalpy_ev": 4.986}

FC1CCC(Cl)CC1:

{"bond": "C-F", "radicals_formed": "[F] + ClC1CC[CH]CC1", "bond_dissociation_enthalpy_ev": 5.017}
{"bond": "C-Cl", "radicals_formed": "FC1CC[CH]CC1 + [Cl]", "bond_dissociation_enthalpy_ev": 3.750}
{"bond": "C-H", "radicals_formed": "F[C]1CCC(Cl)CC1 + [H]", "bond_dissociation_enthalpy_ev": 4.292}
{"bond": "C-H", "radicals_formed": "FC1[CH]CC(Cl)CC1 + [H]", "bond_dissociation_enthalpy_ev": 4.375}
{"bond": "C-H", "radicals_formed": "FC1C[CH]C(Cl)CC1 + [H]", "bond_dissociation_enthalpy_ev": 4.279}
{"bond": "C-H", "radicals_formed": "FC1CC[C](Cl)CC1 + [H]", "bond_dissociation_enthalpy_ev": 4.212}

FC(F)(F)c1cc(-c2ccccc2)[nH]n1:

{"bond": "C-F", "radicals_formed": "[F] + F[C](F)c1cc(-c2ccccc2)[nH]n1", "bond_dissociation_enthalpy_ev": 5.260}
{"bond": "C-C", "radicals_formed": "F[C](F)F + [c]1cc(-c2ccccc2)[nH]n1", "bond_dissociation_enthalpy_ev": 4.939}
{"bond": "C-C", "radicals_formed": "FC(F)(F)c1c[c][nH]n1 + [c]1ccccc1", "bond_dissociation_enthalpy_ev": 5.488}
{"bond": "C-H", "radicals_formed": "FC(F)(F)c1[c]c(-c2ccccc2)[nH]n1 + [H]", "bond_dissociation_enthalpy_ev": 5.281}
{"bond": "C-H", "radicals_formed": "FC(F)(F)c1cc(-c2[c]cccc2)[nH]n1 + [H]", "bond_dissociation_enthalpy_ev": 4.856}
{"bond": "C-H", "radicals_formed": "FC(F)(F)c1cc(-c2c[c]ccc2)[nH]n1 + [H]", "bond_dissociation_enthalpy_ev": 4.903}
{"bond": "C-H", "radicals_formed": "FC(F)(F)c1cc(-c2cc[c]cc2)[nH]n1 + [H]", "bond_dissociation_enthalpy_ev": 4.912}
{"bond": "N-H", "radicals_formed": "FC(F)(F)C1=N[N]C(c2ccccc2)=C1 + [H]", "bond_dissociation_enthalpy_ev": 4.404}